Computed isomers of C8H15NO2 (gas phase, 298.15 K, ±0.9 kJ/mol)

isomer: ΔH relative to the lowest isomer listed (kJ/mol)
- C=C[C@H](O)OC/C=C\N(C)C: 18.2
- C=C[C@H](O)OC/C=C/N(C)C: 0.0